# Geometry, calculated (isolated molecules, Å, at the energy minimum)

30
C13H16O
C -1.3880 -0.8909 2.0526
C -0.5974 -0.2669 1.1689
H 0.2827 2.7214 -4.8482
C 1.4662 1.5719 -1.9024
C -0.7954 1.1108 0.7608
H -0.1991 2.7952 -0.3999
H -2.3683 -4.1578 2.4696
C -2.4734 -3.1235 2.1411
C 2.8115 1.4339 -2.2305
C 2.3352 2.2392 -4.4553
C 0.5489 2.0299 -2.8410
H -1.6231 1.6601 1.1894
H 4.2850 1.6611 -3.7612
C -0.0208 1.7687 -0.1079
C 0.9952 2.3672 -4.1166
H 3.4985 1.0713 -1.4798
H 2.6729 2.4992 -5.4478
C -0.9669 -2.3737 4.0013
C -1.2291 -2.3114 2.4973
H -0.0600 -1.8318 4.2652
H 0.2340 -0.8003 0.7229
H -0.3697 -2.7371 1.9729
H -0.4992 2.1000 -2.5898
O 1.1058 1.1940 -0.6338
H -2.2176 -0.3423 2.4950
H -0.8631 -3.4063 4.3347
H -2.6533 -3.1181 1.0673
H -3.3526 -2.7037 2.6332
C 3.2398 1.7665 -3.5072
H -1.7985 -1.9267 4.5491
SMILES: CC(C)/C=C/C=C\Oc1ccccc1

20
C7H12S
C -0.4930 0.5356 2.5346
C 2.0368 0.2043 -2.7838
S 2.4272 0.9110 -4.3345
H 1.3908 1.7551 -4.3856
C -0.5396 -0.4974 1.4096
H 0.2898 1.2709 -2.3006
C 0.9979 0.5086 -1.9922
H 0.2393 -1.2438 1.5866
C 0.7613 -0.1398 -0.7170
H -1.9356 -1.9635 0.6168
C -1.8962 -1.2003 1.3925
H -0.9750 0.9208 -0.2211
H 1.4707 -0.9042 -0.4146
H -2.0994 -1.6724 2.3538
H -2.6931 -0.4801 1.1983
H 2.7509 -0.5535 -2.4853
H -0.6942 0.0671 3.4982
H -1.2492 1.3057 2.3725
C -0.2688 0.1528 0.0887
H 0.4794 1.0232 2.5829
SMILES: CC(C)/C=C/C=C/S

20
C7H12S
C -1.1389 1.0359 0.0970
C -0.1423 0.0792 -0.4777
S 2.7412 -2.2386 2.0716
H -3.2922 1.2808 0.1815
C 0.7411 -0.6343 0.2345
C 1.6912 -1.5534 -0.3593
H 0.7518 -0.5247 1.3149
C -0.8974 2.4457 -0.4402
C 2.5865 -2.2856 0.3218
H -2.7094 0.5302 -1.3042
H -1.6296 3.1435 -0.0339
H -1.0115 1.0477 1.1825
H 3.7371 -3.1233 2.1468
H -2.7621 -0.4064 0.1901
H 1.6763 -1.6554 -1.4375
C -2.5616 0.5806 -0.2240
H 0.0991 2.8003 -0.1817
H -0.9893 2.4582 -1.5277
H -0.1538 -0.0319 -1.5603
H 3.2639 -2.9485 -0.1943
SMILES: CC(C)/C=C/C=C\S

25
C8H14O2S
C -0.2353 -2.3153 2.2515
H -0.8300 -2.6622 1.4078
S -0.6959 2.0410 -2.6449
H 0.6975 -2.8818 2.2651
H -0.8990 -0.2787 2.1151
H 1.0338 0.7282 3.3225
H -1.2863 0.3636 -4.1931
C 1.1604 0.5213 -1.2754
C 0.8352 1.2268 -2.3713
C 0.0506 -0.8176 2.1509
H -2.6904 1.2211 -3.4962
H 0.2916 -0.5542 4.2864
C -1.7298 0.7569 -3.2830
C 0.3573 0.2747 -0.0935
H 1.5198 1.3383 -3.2000
H -0.7765 -2.5396 3.1703
H 1.7879 -0.9701 0.8038
C 0.8408 -0.3422 3.3694
H -1.8369 -0.0176 -2.5280
H 1.8004 -0.8591 3.4259
O -0.4763 2.9908 -3.6950
O -1.2620 2.4641 -1.3964
H 2.1479 0.0703 -1.2708
H -0.6089 0.7541 -0.0173
C 0.8042 -0.5129 0.8962
SMILES: CC(C)/C=C/C=C\S(C)(=O)=O

30
C14H15N
C -1.3045 2.0744 0.1286
C 1.1419 -0.8591 0.4948
H -4.1122 2.2532 -1.7874
N -5.2231 5.5122 -1.2651
H -2.3524 5.2682 0.6923
C 1.4007 -2.0879 0.0249
C 3.4719 -3.2071 -0.7598
C 0.0210 -0.0523 0.0620
H 4.3277 -3.8144 -0.4653
H 0.7340 -2.5171 -0.7204
H 2.9260 -4.8648 1.3558
H 2.9277 -3.7485 -1.5355
C -2.3409 4.2650 0.2921
C -1.3381 3.3754 0.6438
C 2.0803 -4.2474 1.0531
C 2.5629 -2.9351 0.4378
H -0.6365 -0.4948 -0.6780
C -0.2115 1.1896 0.5242
C -3.3438 3.8610 -0.5886
H 3.8397 -2.2778 -1.1919
H 1.4935 -4.8146 0.3286
C -2.3244 1.6847 -0.7512
C -4.3832 4.7738 -0.9623
H 3.1319 -2.3834 1.1906
H 0.4779 1.5976 1.2563
C -3.3318 2.5623 -1.1076
H -2.3333 0.6852 -1.1608
H -0.5609 3.6918 1.3263
H 1.4550 -4.0664 1.9259
H 1.8044 -0.4238 1.2368
SMILES: CC(C)/C=C/C=C/c1ccc(C#N)cc1

30
C14H15N
H -0.4160 2.5849 3.1425
H -2.9522 3.0503 -1.0675
H 0.6148 -1.8794 -1.6392
H 3.3561 -3.1653 -2.0128
C 0.7629 -4.0085 -1.5082
C -3.4087 5.0215 0.6665
C 0.0994 0.6028 1.4607
H 0.5354 0.5627 2.4537
H 0.4731 -4.1913 -2.5429
H 2.9967 -1.4487 -2.2008
H 2.4860 -3.1182 0.4585
C 1.3765 -1.4117 0.8984
C -0.9715 2.6856 2.2197
H -0.1160 -4.1297 -0.8768
C -2.5315 3.9047 0.8573
C -1.5473 1.8656 0.0350
C 1.3687 -2.6144 -1.3536
C 0.4506 -0.3464 0.5733
H -1.9262 4.5120 2.8248
C 1.7780 -2.3913 0.0702
H 2.2935 -2.6295 -3.3145
H 0.0418 -0.3201 -0.4285
C -2.3927 2.9442 -0.1497
H 1.4898 -4.7712 -1.2240
C -0.8152 1.7170 1.2216
H 1.7748 -1.3997 1.9068
C -1.8166 3.7706 2.0472
N -4.1181 5.9242 0.5108
H -1.4617 1.1294 -0.7510
C 2.5755 -2.4500 -2.2770
SMILES: CC(C)/C=C\C=C\c1ccc(C#N)cc1